## Computed geometry and vibrations of O=C(CBr)Nc1cccc(Cc2ccccc2)c1, C15H14BrNO (isolated molecules, Å, at the energy minimum)

Frequencies (harmonic, cm-1): 4, 24, 28, 36, 51, 77, 80, 165, 187, 210, 254, 284, 323, 340, 387, 410, 444, 472, 475, 536, 561, 575, 624, 629, 640, 667, 705, 712, 717, 760, 795, 815, 840, 861, 876, 895, 921, 923, 936, 953, 988, 1000, 1006, 1011, 1019, 1024, 1050, 1099, 1111, 1172, 1180, 1186, 1189, 1199, 1205, 1235, 1250, 1257, 1264, 1328, 1337, 1354, 1358, 1364, 1451, 1460, 1483, 1490, 1529, 1534, 1596, 1633, 1643, 1654, 1661, 1742, 3034, 3076, 3119, 3163, 3170, 3171, 3175, 3186, 3186, 3196, 3197, 3207, 3254, 3584
Zero-point energy: 160.1 kcal/mol
Entropy at 298.15 K (vibrations below 60 cm^-1 counted as 60): 551.4 J/(mol K)
Rotational constants (GHz): 0.379, 0.196, 0.136

32
O=C(CBr)Nc1cccc(Cc2ccccc2)c1 C15H14BrNO
O -2.183 2.237 3.425
C -2.309 2.169 2.216
C -3.528 2.857 1.621
Br -3.745 2.785 -0.309
N -1.472 1.539 1.363
C -0.298 0.820 1.664
C 0.201 0.674 2.955
C 1.366 -0.068 3.135
C 2.022 -0.652 2.062
C 1.524 -0.501 0.766
C 2.270 -1.115 -0.402
C 1.433 -1.305 -1.636
C 1.508 -0.407 -2.698
C 0.697 -0.559 -3.819
C -0.202 -1.616 -3.889
C -0.283 -2.522 -2.835
C 0.527 -2.365 -1.718
C 0.363 0.236 0.581
H -3.490 3.907 1.890
H -4.415 2.405 2.050
H -1.727 1.576 0.388
H -0.312 1.121 3.789
H 1.756 -0.194 4.135
H 2.921 -1.232 2.225
H 2.677 -2.076 -0.081
H 3.126 -0.480 -0.642
H 2.208 0.417 -2.647
H 0.769 0.147 -4.635
H -0.833 -1.737 -4.758
H -0.978 -3.349 -2.884
H 0.456 -3.066 -0.896
H -0.046 0.352 -0.416